# Heats of reaction, computed (isolated molecules, 298.15 K, ±3 kJ/mol)

| reaction | ΔH (kJ/mol) | Gibbs energy of reaction (kJ/mol) |
| --- | --- | --- |
| C=CCOC=CC1CC1 + bromine (BrBr) → C=CCOC(Br)C(Br)C1CC1 | -128 | -79 |
| C=CCOC=CC1CC1 + methane (C) → C=CCOC=C + methylcyclopropane (CC1CC1) | 16 | 9 |
| C=CCOC=CC1CC1 + bromine (BrBr) → BrCC(Br)COC=CC1CC1 | -123 | -74 |
| C=CCOC=CC1CC1 + water (O) → CC(O)COC=CC1CC1 | -61 | -13 |
| C=CCOC=CC1CC1 + water (O) → C=CCOC(O)CC1CC1 | -64 | -18 |
| C=CCOC=CC1CC1 + hydrogen bromide (Br) → C=CCOC(Br)CC1CC1 | -79 | -34 |
| C=CCOC=CC1CC1 + hydrogen ([H][H]) → C=CCOCCC1CC1 | -109 | -73 |
| C=CCOC=CC1CC1 + hydrogen bromide (Br) → C=CCOCC(Br)C1CC1 | -61 | -17 |
| CC(=O)NCC(O)C(O)OC(C)=O + methane (C) → CC(=O)OC(O)CO + CCNC(C)=O | 40 | 24 |
| CC(=O)NCC(O)C(O)OC(C)=O + chlorine (ClCl) → CC(=O)NCC(O)(Cl)C(O)OC(C)=O + hydrogen chloride (Cl) | -133 | -129 |
| CC(=O)NCC(O)C(O)OC(C)=O → CC(=O)NCC(=O)C(O)OC(C)=O + hydrogen ([H][H]) | 95 | 57 |
| CC(=O)NCC(O)C(O)OC(C)=O → CC(=O)NCC(O)C(=O)OC(C)=O + hydrogen ([H][H]) | 81 | 38 |
| CC(=O)NCC(O)C(O)OC(C)=O → CC(=O)NCC=C(O)OC(C)=O + water (O) | 51 | 3 |
| CC(=O)NCC(O)C(O)OC(C)=O + chlorine (ClCl) → CC(=O)OC(O)C(O)CNC(=O)CCl + hydrogen chloride (Cl) | -112 | -106 |
| CC(=O)NCC(O)C(O)OC(C)=O + water (O) → acetic acid (CC(=O)O) + CC(=O)OC(O)C(O)CN | 35 | 26 |
| CC(=O)NCC(O)C(O)OC(C)=O + water (O) → CC(=O)NCC(O)C(O)O + acetic acid (CC(=O)O) | 15 | 9 |
| CC(C)(Br)CC1CC1 → C=C(C)CC1CC1 + hydrogen bromide (Br) | 81 | 34 |
| CC(C)(Br)CC1CC1 + methane (C) → CC(C)(C)Br + methylcyclopropane (CC1CC1) | 11 | 5 |
| CC(C)(Br)CC1CC1 + chlorine (ClCl) → CC(Br)(CCl)CC1CC1 + hydrogen chloride (Cl) | -120 | -117 |
| CC(C)(Br)CC1CC1 → CC(C)=CC1CC1 + hydrogen bromide (Br) | 79 | 29 |
| CC(C)(Br)CC1CC1 + ammonia (N) → CC(C)(N)CC1CC1 + hydrogen bromide (Br) | 23 | 26 |
| CC(C)(Br)CC1CC1 + hydrogen chloride (Cl) → CC(C)(Cl)CC1CC1 + hydrogen bromide (Br) | 7 | 7 |
| CC(C)(Br)CC1CC1 + chlorine (ClCl) → CC(C)(Br)C(Cl)C1CC1 + hydrogen chloride (Cl) | -123 | -119 |
| CC(C)(Br)CC1CC1 + hydrogen ([H][H]) → CC(C)CC(C)(C)Br | -146 | -111 |
| C=CCC(O)C#N + bromine (BrBr) → N#CC(O)CC(Br)CBr | -115 | -66 |
| C=CCC(O)C#N → C=CC=CC#N + water (O) | 10 | -37 |
| C=CCC(O)C#N + water (O) → C=CCC(O)C(N)=O | -95 | -47 |
| C=CCC(O)C#N + water (O) → N#CC(O)CCCO | -43 | 7 |
| C=CCC(O)C#N + hydrogen ([H][H]) → CCCC(O)C#N | -123 | -89 |
| C=CCC(O)C#N + 1,3-butadiene (C=CC=C) → N#CC(O)CC1CC=CCC1 | -162 | -100 |
| C=CCC(O)C#N + methane (C) → C=CCCO + acetonitrile (CC#N) | 4 | -1 |
| C=CCC(O)C#N + chlorine (ClCl) → C=CCC(O)(Cl)C#N + hydrogen chloride (Cl) | -118 | -114 |